Computed bond lengths and angles (isolated molecules, atoms numbered as in the SMILES, hydrogens last)

Cc1ccc([C@H]2C(=O)N[C@H]2C=O)cc1:

bond	length (Å)
C1-C2	1.502
C2:C3	1.395
C3:C4	1.389
C4:C5	1.395
C5-C6	1.497
C6-C7	1.547
C7=O8	1.198
C7-N9	1.375
N9-C10	1.453
C10-C11	1.505
C11=O12	1.206
C5:C13	1.394
C13:C14	1.390
C14:C2	1.394
C10-C6	1.572
C1-H15	1.091
C1-H16	1.088
C1-H17	1.088
C3-H18	1.082
C4-H19	1.082
C6-H20	1.089
N9-H21	1.008
C10-H22	1.093
C11-H23	1.103
C13-H24	1.083
C14-H25	1.082

angle	value (degrees)
C1-C2-C3	120.9
C1-C2-C14	121.0
C3-C2-C14	118.1
C2-C3-C4	121.2
C3-C4-C5	120.4
C4-C5-C6	121.3
C4-C5-C13	118.6
C6-C5-C13	120.1
C5-C6-C7	117.8
C5-C6-C10	118.5
C7-C6-C10	84.0
C6-C7-O8	135.2
C6-C7-N9	92.0
O8-C7-N9	132.8

Cc1ccc([C@H]2C(=O)N[C@@H]2C=O)cc1:

bond	length (Å)
C1-C2	1.502
C2:C3	1.396
C3:C4	1.387
C4:C5	1.396
C5-C6	1.495
C6-C7	1.549
C7=O8	1.197
C7-N9	1.376
N9-C10	1.454
C10-C11	1.501
C11=O12	1.206
C5:C13	1.391
C13:C14	1.391
C14:C2	1.392
C10-C6	1.567
C1-H15	1.088
C1-H16	1.088
C1-H17	1.091
C3-H18	1.082
C4-H19	1.084
C6-H20	1.090
N9-H21	1.008
C10-H22	1.092
C11-H23	1.104
C13-H24	1.082
C14-H25	1.082

angle	value (degrees)
C1-C2-C3	120.8
C1-C2-C14	121.1
C3-C2-C14	118.1
C2-C3-C4	121.1
C3-C4-C5	120.6
C4-C5-C6	120.5
C4-C5-C13	118.6
C6-C5-C13	120.9
C5-C6-C7	117.6
C5-C6-C10	118.0
C7-C6-C10	84.2
C6-C7-O8	135.0
C6-C7-N9	92.0
O8-C7-N9	132.9

CO/C=C/C=N/CC(C)=O:

bond	length (Å)
C1-O2	1.419
O2-C3	1.341
C3=C4	1.343
C4-C5	1.448
C5=N6	1.276
N6-C7	1.446
C7-C8	1.522
C8-C9	1.502
C8=O10	1.211
C1-H11	1.084
C1-H12	1.090
C1-H13	1.090
C3-H14	1.082
C4-H15	1.079
C5-H16	1.097
C7-H17	1.095
C7-H18	1.095
C9-H19	1.085
C9-H20	1.089
C9-H21	1.089

angle	value (degrees)
C1-O2-C3	116.0
O2-C3-C4	127.8
C3-C4-C5	119.6
C4-C5-N6	121.9
C5-N6-C7	116.5
N6-C7-C8	112.5
C7-C8-C9	117.5
C7-C8-O10	119.8
C9-C8-O10	122.7